Calculated geometry and vibrations (isolated molecules, Å, at the energy minimum)

CC(C)(C)c1cccc([Si](C)(C)C)c1, C13H22Si:

Vibrational wavenumbers, cm⁻¹: 16, 40, 85, 88, 124, 156, 164, 173, 184, 191, 198, 221, 232, 252, 271, 297, 319, 322, 336, 350, 385, 386, 448, 470, 536, 589, 630, 675, 682, 701, 702, 722, 763, 771, 776, 806, 861, 862, 864, 893, 926, 933, 946, 956, 962, 996, 1013, 1047, 1054, 1112, 1135, 1165, 1200, 1245, 1246, 1285, 1287, 1294, 1297, 1315, 1354, 1399, 1399, 1428, 1430, 1457, 1459, 1461, 1469, 1470, 1478, 1487, 1490, 1495, 1508, 1513, 1514, 1527, 1619, 1636, 3025, 3026, 3026, 3027, 3027, 3032, 3101, 3102, 3107, 3108, 3109, 3109, 3109, 3110, 3112, 3113, 3114, 3115, 3153, 3164, 3184, 3208
Zero-point energy: 8.538 eV
Entropy at 298.15 K (vibrations below 60 cm^-1 counted as 60): 548.6 J/(mol K)
Rotational constants (GHz): 1.058, 0.344, 0.301

36
C13H22Si
C -1.9935 0.6030 3.3807
H -2.2750 2.1087 1.4309
C -1.4986 -1.5867 2.3288
H 0.5421 -0.9479 0.4292
H -2.4740 -1.6124 1.8423
H 0.9748 -1.2374 -4.6497
C -1.0092 -0.1423 2.4830
C 0.1465 0.4673 -1.1240
C -0.5918 1.6124 -1.4577
C -1.5984 1.6368 0.7339
H -2.0182 3.0726 -0.8036
H 0.7287 0.8763 3.2950
H -0.4932 2.0565 -2.4415
H 1.0984 -0.6986 2.5919
H -2.9975 0.6123 2.9555
H 3.2904 0.5320 -3.6038
Si 1.3077 -0.3069 -2.3729
H -0.8080 -2.1816 1.7322
H -0.4383 -1.5347 -3.6318
C -0.8848 0.4998 1.1050
H 2.1503 1.8388 -3.2857
H -2.0454 0.1051 4.3493
C 2.1242 -1.8089 -1.6202
C 0.3611 -0.1425 3.1698
H 1.3901 -2.5609 -1.3272
C 0.3286 -0.8018 -3.8858
H -1.5904 -2.0577 3.3088
H -0.1720 0.0622 -4.3259
C 2.6074 0.9445 -2.8594
C -1.4533 2.1892 -0.5383
H 3.1953 1.2530 -1.9941
H -1.6804 1.6334 3.5512
H 2.7088 -1.5450 -0.7376
H 2.8019 -2.2705 -2.3399
H 0.2862 -0.6049 4.1555
C -0.0206 -0.0632 0.1563

CC(C)c1cccc(-c2ccc(Cl)cc2)c1, C15H15Cl:

Vibrational wavenumbers, cm⁻¹: 30, 46, 57, 78, 122, 151, 205, 235, 250, 265, 281, 307, 318, 344, 410, 417, 464, 477, 486, 526, 568, 626, 648, 670, 719, 730, 744, 808, 834, 842, 851, 916, 922, 924, 934, 968, 974, 984, 993, 1016, 1032, 1055, 1094, 1111, 1121, 1123, 1141, 1176, 1188, 1199, 1233, 1280, 1298, 1319, 1331, 1347, 1351, 1378, 1402, 1420, 1424, 1472, 1492, 1497, 1510, 1510, 1520, 1540, 1611, 1634, 1645, 1655, 3031, 3033, 3037, 3104, 3109, 3116, 3118, 3171, 3172, 3184, 3188, 3190, 3201, 3212, 3213
Zero-point energy: 6.964 eV
Entropy at 298.15 K (vibrations below 60 cm^-1 counted as 60): 506.5 J/(mol K)
Rotational constants (GHz): 1.081, 0.201, 0.179

31
C15H15Cl
C 1.4579 -0.5738 2.7683
C -1.7376 -0.1834 -2.4918
C -1.3546 -0.0455 1.8016
H -1.5891 1.9652 -2.7787
H 0.7264 -1.2363 3.2100
C -0.2097 0.0266 1.0031
H 2.9689 -1.0383 4.2299
H -1.2624 0.0084 2.8776
H -0.0338 -1.4752 -2.8470
H 0.5357 0.0200 -1.0013
C -0.3535 -0.0123 -0.3840
H -0.0642 1.1043 -2.9894
C -1.6064 -0.1198 -0.9875
Cl 5.2409 0.4820 3.4662
C 2.7176 -0.4741 3.3440
C 3.3691 1.0820 1.6151
C 3.6657 0.3541 2.7593
C -2.6072 -0.1522 1.2150
C 2.1053 0.9712 1.0510
H 4.1158 1.7303 1.1813
C -2.7322 -0.1892 -0.1703
H -1.2500 -1.5244 -4.1233
H -3.4901 -0.1966 1.8371
H -1.5448 -2.3448 -2.5841
H 1.8649 1.5544 0.1727
H -2.8061 -0.2076 -2.7185
H -3.7126 -0.2722 -0.6216
C 1.1314 0.1430 1.6145
C -1.1064 -1.4603 -3.0444
H -1.2991 1.0137 -4.2413
C -1.1396 1.0508 -3.1635

CC(C)c1cccc(C2CCC2)c1, C13H18:

Vibrational wavenumbers, cm⁻¹: 29, 49, 88, 93, 145, 174, 234, 255, 286, 301, 311, 335, 356, 465, 479, 537, 567, 631, 649, 715, 719, 786, 811, 811, 902, 906, 918, 918, 932, 937, 955, 958, 973, 990, 1015, 1033, 1041, 1087, 1106, 1136, 1140, 1168, 1186, 1203, 1212, 1242, 1253, 1260, 1264, 1273, 1285, 1293, 1344, 1351, 1378, 1395, 1401, 1420, 1478, 1484, 1492, 1492, 1497, 1509, 1511, 1517, 1530, 1635, 1654, 3030, 3032, 3034, 3052, 3059, 3063, 3068, 3103, 3108, 3115, 3115, 3118, 3120, 3134, 3156, 3168, 3174, 3196
Zero-point energy: 7.523 eV
Entropy at 298.15 K (vibrations below 60 cm^-1 counted as 60): 465.5 J/(mol K)
Rotational constants (GHz): 1.172, 0.515, 0.412

31
C13H18
C 2.6932 1.4579 -0.9945
C -2.9561 0.1480 0.2693
H -0.8748 -3.2250 0.6555
H -1.6390 0.3036 -2.0058
H 1.7529 1.8296 -1.4037
C 1.1221 -2.5275 1.0239
C -0.6609 -1.1539 0.1406
H 3.4684 0.6297 0.8158
H 1.4719 -3.4835 1.3882
H 2.7465 2.9350 1.3233
C -3.6339 0.2631 -1.1126
H -2.3455 1.0258 0.4803
C 1.5567 -0.2065 0.5024
C -0.1970 -2.3822 0.6121
H -2.6080 -1.9420 -0.1809
H -3.5708 -0.0769 1.1384
C 1.9935 -1.4454 0.9692
H 1.9008 1.7834 2.3659
H -0.1208 0.8773 -0.2731
H -2.5301 -1.1405 -2.5263
H 3.0201 -1.5610 1.2926
H -4.5105 -0.3799 -1.1748
C 0.2295 -0.0810 0.0931
H 1.0694 2.5072 0.9898
C -2.3927 -0.4282 -1.7157
C -2.0809 -0.9944 -0.3066
H 3.4183 2.2712 -1.0310
H -3.8932 1.2551 -1.4743
C 2.0268 2.1161 1.3364
H 3.0436 0.6525 -1.6385
C 2.5006 0.9725 0.4411